Proton affinities of CNC1(CO)CCCN1 (calculated, isolated molecules, 298.15 K, ±0.5 kcal/mol):

| ion formed | atom | proton affinity (kcal/mol) |
| --- | --- | --- |
| C[NH2+]C1(CO)CCCN1 | N | 235.0 |
| CNC1(CO)CCC[NH2+]1 | N | 232.4 |